Computed reaction thermochemistry (gas phase, 298.15 K, ±0.8 kcal/mol)

reaction: type, ΔH (kcal/mol)
CSc1cccc(C(=O)OCF)c1 + ClCl -> CSc1ccc(Cl)c(C(=O)OCF)c1 + Cl: chlorination of the aromatic ring, -23.5